## Computed bond lengths and angles of CN(C)C/C=C\c1cccc(-c2ccccc2)c1 (isolated molecules, atoms numbered as in the SMILES, hydrogens last)

| bond | length (Å) |
| --- | --- |
| C1-N2 | 1.452 |
| N2-C3 | 1.451 |
| N2-C4 | 1.463 |
| C4-C5 | 1.501 |
| C5=C6 | 1.341 |
| C6-C7 | 1.470 |
| C7:C8 | 1.399 |
| C8:C9 | 1.388 |
| C9:C10 | 1.390 |
| C10:C11 | 1.397 |
| C11-C12 | 1.479 |
| C12:C13 | 1.398 |
| C13:C14 | 1.390 |
| C14:C15 | 1.391 |
| C15:C16 | 1.391 |
| C16:C17 | 1.389 |
| C11:C18 | 1.397 |
| C18:C7 | 1.397 |
| C17:C12 | 1.398 |
| C1-H19 | 1.088 |
| C1-H20 | 1.102 |
| C1-H21 | 1.088 |
| C3-H22 | 1.102 |
| C3-H23 | 1.089 |
| C3-H24 | 1.090 |
| C4-H25 | 1.103 |
| C4-H26 | 1.092 |
| C5-H27 | 1.083 |
| C6-H28 | 1.085 |
| C8-H29 | 1.082 |
| C9-H30 | 1.081 |
| C10-H31 | 1.081 |
| C13-H32 | 1.081 |
| C14-H33 | 1.081 |
| C15-H34 | 1.081 |
| C16-H35 | 1.081 |
| C17-H36 | 1.081 |
| C18-H37 | 1.083 |

| angle | value (degrees) |
| --- | --- |
| C1-N2-C3 | 109.9 |
| C1-N2-C4 | 111.4 |
| C3-N2-C4 | 109.3 |
| N2-C4-C5 | 114.1 |
| C4-C5-C6 | 126.4 |
| C5-C6-C7 | 127.7 |
| C6-C7-C8 | 119.0 |
| C6-C7-C18 | 122.2 |
| C8-C7-C18 | 118.8 |
| C7-C8-C9 | 120.4 |
| C8-C9-C10 | 120.2 |
| C9-C10-C11 | 120.4 |
| C10-C11-C12 | 120.8 |
| C10-C11-C18 | 118.9 |